## Computed reaction enthalpies from bond strengths (gas phase, 298.15 K, bond dissociation enthalpies in kJ/mol, machine-learned potential, ±2 kJ/mol)

CC=COC + OO -> CO + COC=CO: ΔH -200 kJ/mol
  broken: C-C in CC=COC 425, O-O in OO 210
  formed: C-O in CO 384, C-O in COC=CO 451

NCNC(=O)c1ccccc1 + Br -> NCBr + NC(=O)c1ccccc1: ΔH -1 kJ/mol
  broken: C-N in NCNC(=O)c1ccccc1 381, Br-H in Br 365
  formed: C-Br in NCBr 285, N-H in NC(=O)c1ccccc1 462